Acidities (calculated, gas phase, 298.15 K, ±0.02 eV)

Nc1ccc(Br)nn1

ion formed,atom,deprotonation enthalpy (eV)
[NH-]c1ccc(Br)nn1,N,15.133

Nc1ccc(C=O)nn1

ion formed,atom,deprotonation enthalpy (eV)
[NH-]c1ccc(C=O)nn1,N,14.784

Nc1ccc(CO)nn1

ion formed,atom,deprotonation enthalpy (eV)
[NH-]c1ccc(CO)nn1,N,15.258
Nc1ccc(C[O-])nn1,O,15.921